**Calculated heats of reaction (gas phase, 298.15 K, from a machine-learned potential, ±3 kJ/mol)**

reaction	type	reaction enthalpy (kJ/mol)	ΔG (kJ/mol)	log10 K
C#CC(N)(O)CNC(C)=O + hydrogen ([H][H]) = C=CC(N)(O)CNC(C)=O	hydrogenation of the C#C bond to C=C	-186	-147	25.8
C#CC(N)(O)CNC(C)=O + water (O) = C#CC(N)(O)CN + acetic acid (CC(=O)O)	hydrolysis of the C(=O)-N bond	22	16	-2.8
C#CC(N)(O)CNC(C)=O + methane (C) = C#CC(N)(O)CNC=O + ethane (CC)	exchange of groups with methane	40	39	-6.8
C#CC(N)(O)CNC(C)=O = C#CC(N)=CNC(C)=O + water (O)	loss of water	33	-19	3.3